# Deprotonation enthalpy by substituent (calculated, isolated molecules, 298.15 K, from a machine-learned potential, ±0.03 eV)

{"substituent": "nitro", "molecule": "O=Cc1cccc(S(=O)(=O)NC[N+](=O)[O-])c1", "product": "O=Cc1cccc(S(=O)(=O)[N-]C[N+](=O)[O-])c1", "deprotonation_enthalpy_ev": 14.012}
{"substituent": "trifluoromethyl", "molecule": "O=Cc1cccc(S(=O)(=O)NCC(F)(F)F)c1", "product": "O=Cc1cccc(S(=O)(=O)[N-]CC(F)(F)F)c1", "deprotonation_enthalpy_ev": 14.194}
{"substituent": "acetyl", "molecule": "CC(=O)CNS(=O)(=O)c1cccc(C=O)c1", "product": "CC(=O)C[N-]S(=O)(=O)c1cccc(C=O)c1", "deprotonation_enthalpy_ev": 14.361}
{"substituent": "methylthio", "molecule": "CSCNS(=O)(=O)c1cccc(C=O)c1", "product": "CSC[N-]S(=O)(=O)c1cccc(C=O)c1", "deprotonation_enthalpy_ev": 14.389}
{"substituent": "ethynyl", "molecule": "C#CCNS(=O)(=O)c1cccc(C=O)c1", "product": "C#CC[N-]S(=O)(=O)c1cccc(C=O)c1", "deprotonation_enthalpy_ev": 14.462}